Reaction energies, computed (gas phase, 298.15 K, machine-learned potential, ±0.6 kcal/mol):

| reaction | type | ΔH (kcal/mol) | ΔG (kcal/mol) | log10 K |
| --- | --- | --- | --- | --- |
| C=CC(COC)OC#N + methane (C) ⇌ C=CCOC#N + CCOC | exchange of groups with methane | 5.0 | 2.8 | -2.1 |
| C=CC(COC)OC#N + hydrogen chloride (Cl) ⇌ COCC(OC#N)C(C)Cl | addition of hydrogen chloride to the C=C bond | -17.4 | -6.1 | 4.5 |
| C=CC(COC)OC#N + hydrogen chloride (Cl) ⇌ COCC(CCCl)OC#N | addition of hydrogen chloride to the C=C bond | -16.5 | -5.1 | 3.8 |
| C=CC(COC)OC#N + chlorine (ClCl) ⇌ C=CC(Cl)(COC)OC#N + hydrogen chloride (Cl) | chlorination of a saturated carbon | -28.5 | -27.3 | 20.0 |